Conformers (computed, gas phase, atoms numbered as in the SMILES, hydrogens last, ±0.004 eV):

O=C1C=CC=C[C@@H]1C1CCC1:

| conformer | shape | relative energy (eV) |
| --- | --- | --- |
| 1 | C6-C7-C8-C9 169° | 0.000 |
| 2 | C6-C7-C8-C9 52° | 0.016 |
| 3 | C6-C7-C8-C9 170° | 0.042 |
| 4 | C6-C7-C8-C9 52° | 0.056 |

O=C1C=CC=C[C@@H]1OC(F)(F)F:

| conformer | shape | relative energy (eV) |
| --- | --- | --- |
| 1 | C6-C7-O8-C9 116°; C7-O8-C9-F10 178° | 0.000 |
| 2 | C6-C7-O8-C9 -56°; C7-O8-C9-F10 83° | 0.043 |
| 3 | C6-C7-O8-C9 155°; C7-O8-C9-F10 116° | 0.075 |

O=C1C=CC=C[C@@H]1Oc1ccccc1:

| conformer | shape | relative energy (eV) |
| --- | --- | --- |
| 1 | C6-C7-O8-C9 -69°; C7-O8-C9-C10 2° | 0.000 |
| 2 | C6-C7-O8-C9 145°; C7-O8-C9-C10 -164° | 0.013 |
| 3 | C6-C7-O8-C9 133°; C7-O8-C9-C10 89° | 0.090 |
| 4 | C6-C7-O8-C9 -69°; C7-O8-C9-C10 -99° | 0.111 |

O=C1C=CC=C[C@@H]1S:

| conformer | shape | relative energy (eV) |
| --- | --- | --- |
| 1 | C6-C7-S8-H14 -180° | 0.000 |
| 2 | C6-C7-S8-H14 -53° | 0.030 |
| 3 | C6-C7-S8-H14 35° | 0.093 |

C#C[C@@H]1CC=CC(=O)C1:

| conformer | shape | relative energy (eV) |
| --- | --- | --- |
| 1 | differs in other angles | 0.000 |
| 2 | differs in other angles | 0.037 |

C#CC[C@@H]1CC=CC(=O)C1:

| conformer | shape | relative energy (eV) |
| --- | --- | --- |
| 1 | C2-C3-C4-C5 63° | 0.000 |
| 2 | C2-C3-C4-C5 -60° | 0.007 |
| 3 | C2-C3-C4-C5 -62° | 0.032 |
| 4 | C2-C3-C4-C5 65° | 0.156 |